**Conformers of CC(=O)NCC[C@H](Cl)c1ccco1 (computed, gas phase, atoms numbered as in the SMILES, hydrogens last, ±0.1 kcal/mol)**

conformer	shape	relative energy (kcal/mol)
1	C1-C2-N4-C5 180°; C2-N4-C5-C6 -95°; N4-C5-C6-C7 75°; C5-C6-C7-Cl8 -167°; C6-C7-C9-C10 -118°	0.00
2	C1-C2-N4-C5 172°; C2-N4-C5-C6 -77°; N4-C5-C6-C7 -75°; C5-C6-C7-Cl8 -176°; C6-C7-C9-C10 -121°	0.06
3	C1-C2-N4-C5 -178°; C2-N4-C5-C6 -80°; N4-C5-C6-C7 170°; C5-C6-C7-Cl8 53°; C6-C7-C9-C10 -2°	0.10
4	C1-C2-N4-C5 176°; C2-N4-C5-C6 81°; N4-C5-C6-C7 57°; C5-C6-C7-Cl8 178°; C6-C7-C9-C10 -131°	0.49
5	C1-C2-N4-C5 177°; C2-N4-C5-C6 -79°; N4-C5-C6-C7 176°; C5-C6-C7-Cl8 -179°; C6-C7-C9-C10 -132°	0.90